Reaction enthalpies from bond strengths, calculated (gas phase, 298.15 K, bond dissociation enthalpies in kcal/mol, machine-learned potential, ±0.6 kcal/mol)

COC1CCN(S(C)(=O)=O)C1 + OO -> COO + CS(=O)(=O)N1CCC(O)C1: ΔH -2.7 kcal/mol
  broken: O-C in COC1CCN(S(C)(=O)=O)C1 86.6, O-O in OO 50.1
  formed: O-O in COO 44.1, C-O in CS(=O)(=O)N1CCC(O)C1 95.3

COC1CCN(SC)C1 + Cl -> CCl + COC1CCN(S)C1: ΔH 7.0 kcal/mol
  broken: C-S in COC1CCN(SC)C1 56.2, Cl-H in Cl 103.0
  formed: C-Cl in CCl 83.6, S-H in COC1CCN(S)C1 68.6

CON1CCC(NC(C)=O)C1 + ClCl -> Cl + CON1CCC(Cl)(NC(C)=O)C1: ΔH -29.0 kcal/mol
  broken: H-C in CON1CCC(NC(C)=O)C1 94.4, Cl-Cl in ClCl 57.8
  formed: H-Cl in Cl 103.0, C-Cl in CON1CCC(Cl)(NC(C)=O)C1 78.2